# Calculated isomers of C4H10BNO3S (gas phase, 298.15 K, ±0.2 kcal/mol)

| isomer | relative enthalpy (kcal/mol) |
| --- | --- |
| C/N=C(/CB(O)O)[S@](C)=O | 2.7 |
| C/N=C(\CB(O)O)[S@](C)=O | 0.0 |